Acidities, computed (gas phase, 298.15 K, machine-learned potential, ±1.8 kJ/mol)

**CC(C)CC(S)CO**

| ion formed | atom | deprotonation enthalpy (kJ/mol) |
| --- | --- | --- |
| CC(C)CC([S-])CO | S | 1427 |

**CC(C=O)CO**

| ion formed | atom | deprotonation enthalpy (kJ/mol) |
| --- | --- | --- |
| C[C-](C=O)CO | C | 1487 |
| CC(C=O)C[O-] | O | 1538 |

**CC(CO)B(O)O**

| ion formed | atom | deprotonation enthalpy (kJ/mol) |
| --- | --- | --- |
| CC(CO)B([O-])O | O | 1451 |